# Electron affinities of radicals, computed (isolated molecules, 298.15 K, ±0.03 eV)

radical: anion | electron affinity (eV)
- CC(C)(C)c1ccc2nc([S])[nH]c2c1: CC(C)(C)c1ccc2nc([S-])[nH]c2c1 | 2.788
- CC(C)(C)c1ccc2c(c1)[N]C(S)=N2: CC(C)(C)c1ccc2nc(S)[n-]c2c1 | 3.081
- CC(C)(C)c1ccc2c(c1)[N]C=N2: CC(C)(C)c1ccc2nc[n-]c2c1 | 3.102
- CC(C)(C)C1=Nc2ccc(C(F)(F)F)cc2[N]1: CC(C)(C)c1nc2ccc(C(F)(F)F)cc2[n-]1 | 3.565
- CC(C)(C)C1=Nc2ccc(C=O)cc2[N]1: CC(C)(C)c1nc2ccc(C=O)cc2[n-]1 | 3.589
- CC(C)(C)C1=Nc2ccc(C#N)cc2[N]1: CC(C)(C)c1nc2ccc(C#N)cc2[n-]1 | 3.752
- CC(C)(C)c1ccc2c(c1)[N]C([N+](=O)[O-])=N2: CC(C)(C)c1ccc2nc([N+](=O)[O-])[n-]c2c1 | 3.953